## Conformers of ClCc1cc(C2CCC2)[nH]n1 (calculated, gas phase, atoms numbered as in the SMILES, hydrogens last, ±0.1 kcal/mol)

conformer: shape, energy above the lowest (kcal/mol)
1: Cl1-C2-C3-C4 64°; C4-C5-C6-C7 52°, 0.00
2: Cl1-C2-C3-C4 -64°; C4-C5-C6-C7 -128°, 0.12
3: Cl1-C2-C3-C4 64°; C4-C5-C6-C7 149°, 0.48